Calculated conformers (isolated molecules, atoms numbered as in the SMILES, hydrogens last, machine-learned potential, ±0.4 kJ/mol):

CC(C)(C)c1cccc(C(=O)CC(N)=O)c1

conformer: shape, ΔE (kJ/mol)
1: C1-C2-C5-C6 0°; C8-C9-C10-O11 -13°; C9-C10-C12-C13 85°; C10-C12-C13-N14 63°; C12-C13-N14-H31 -172°, 0.0
2: C1-C2-C5-C6 0°; C8-C9-C10-O11 -164°; C9-C10-C12-C13 -90°; C10-C12-C13-N14 -58°; C12-C13-N14-H31 10°, 2.5
3: C1-C2-C5-C6 179°; C8-C9-C10-O11 -171°; C9-C10-C12-C13 165°; C10-C12-C13-N14 26°; C12-C13-N14-H31 -17°; hydrogen bond N14-H···O11 1.93 Å, 3.7
4: C1-C2-C5-C6 180°; C8-C9-C10-O11 9°; C9-C10-C12-C13 168°; C10-C12-C13-N14 23°; C12-C13-N14-H31 -16°; hydrogen bond N14-H···O11 1.93 Å, 4.3

CC(C)(C)c1cccc(C(=O)CCN)c1

1: C1-C2-C5-C6 0°; C8-C9-C10-O11 -178°; C9-C10-C12-C13 -179°; C10-C12-C13-N14 68°; C12-C13-N14-H32 170°, 0.0
2: C1-C2-C5-C6 180°; C8-C9-C10-O11 2°; C9-C10-C12-C13 -179°; C10-C12-C13-N14 68°; C12-C13-N14-H32 170°, 0.6
3: C1-C2-C5-C6 62°; C8-C9-C10-O11 178°; C9-C10-C12-C13 178°; C10-C12-C13-N14 -66°; C12-C13-N14-H32 -58°, 3.0
4: C1-C2-C5-C6 3°; C8-C9-C10-O11 1°; C9-C10-C12-C13 -178°; C10-C12-C13-N14 66°; C12-C13-N14-H32 57°, 3.9
5: C1-C2-C5-C6 -119°; C8-C9-C10-O11 -179°; C9-C10-C12-C13 -180°; C10-C12-C13-N14 177°; C12-C13-N14-H32 68°, 6.6

CC(C)(C)c1cccc(C(=O)CCl)c1

1: C1-C2-C5-C6 -2°; C8-C9-C10-O11 0°; C9-C10-C12-Cl13 71°, 0.0
2: C1-C2-C5-C6 179°; C8-C9-C10-O11 0°; C9-C10-C12-Cl13 72°, 0.3
3: C1-C2-C5-C6 -1°; C8-C9-C10-O11 178°; C9-C10-C12-Cl13 -72°, 0.5
4: C1-C2-C5-C6 180°; C8-C9-C10-O11 -180°; C9-C10-C12-Cl13 180°, 3.1
5: C1-C2-C5-C6 0°; C8-C9-C10-O11 -180°; C9-C10-C12-Cl13 180°, 3.3